Isomers (computed, isolated molecules, 298.15 K)

C13H18FN5OS (±1.3 kJ/mol)

{"isomer": "CSc1cnc(F)c(/N=N/[C@@H]2CC[C@H]3NCO[C@@H]3CC2)n1", "enthalpy_above_the_lowest_of_these_kj_per_mol": 10}
{"isomer": "CSc1cnc(F)c(/N=N/[C@@H]2CC[C@@H]3NCO[C@@H]3CC2)n1", "enthalpy_above_the_lowest_of_these_kj_per_mol": 11}
{"isomer": "CSc1cnc(F)c(/N=N/[C@H]2CC[C@@H]3NCO[C@@H]3CC2)n1", "enthalpy_above_the_lowest_of_these_kj_per_mol": 0}

C10H16S (±0.9 kJ/mol)

{"isomer": "C#C[C@@H]1CCCCCC[C@H]1S", "enthalpy_above_the_lowest_of_these_kj_per_mol": 0}
{"isomer": "C#C[C@@H]1CCCCCC[C@@H]1S", "enthalpy_above_the_lowest_of_these_kj_per_mol": 2}

C12H13N3O (±3 kJ/mol)

{"isomer": "CC(=O)N[C@@H](c1ccccc1)c1cn[nH]c1", "enthalpy_above_the_lowest_of_these_kj_per_mol": 45}
{"isomer": "CC(=O)Nc1nc2ccc(C3CC3)cc2[nH]1", "enthalpy_above_the_lowest_of_these_kj_per_mol": 0}
{"isomer": "CN(C)C[C@@](O)(C#N)c1ccc(C#N)cc1", "enthalpy_above_the_lowest_of_these_kj_per_mol": 139}
{"isomer": "CC(=O)Nc1ccc2nc(C3CC3)[nH]c2c1", "enthalpy_above_the_lowest_of_these_kj_per_mol": 15}